**Reaction energies (computed, isolated molecules, 298.15 K, ±4 kJ/mol)**

reaction: type; heat of reaction (kJ/mol); Gibbs energy of reaction (kJ/mol); log10 K
C=Cc1cccc(C(=O)CCc2ccccc2)c1 + chlorine (ClCl) → C=Cc1cccc(C(=O)C(Cl)Cc2ccccc2)c1 + hydrogen chloride (Cl): chlorination of a saturated carbon; -114.3; -112.2; 19.7
C=Cc1cccc(C(=O)CCc2ccccc2)c1 + methane (C) → C=Cc1cccc(C(=O)CC)c1 + toluene (Cc1ccccc1): exchange of groups with methane; 14.8; -2.7; 0.5
C=Cc1cccc(C(=O)CCc2ccccc2)c1 + water (O) → O=C(CCc1ccccc1)c1cccc(CCO)c1: addition of water to the C=C bond; -30.4; 17.1; -3.0
C=Cc1cccc(C(=O)CCc2ccccc2)c1 + methylamine (CN) → C=Cc1cccc(C(CCc2ccccc2)=NC)c1 + water (O): imine formation with methylamine; 1.0; 5.2; -0.9
C=Cc1cccc(C(=O)CCc2ccccc2)c1 + bromine (BrBr) → O=C(CCc1ccccc1)c1cccc(C(Br)CBr)c1: addition of bromine to the C=C bond; -108.0; -59.6; 10.4
C=Cc1cccc(C(=O)CCc2ccccc2)c1 + hydrogen bromide (Br) → O=C(CCc1ccccc1)c1cccc(CCBr)c1: addition of hydrogen bromide to the C=C bond; -67.2; -21.0; 3.7
C=Cc1cccc(C(=O)CCc2ccccc2)c1 + methanol (CO) → C=Cc1cccc(C(O)(CCc2ccccc2)OC)c1: addition of methanol to the carbonyl group; -28.6; 23.8; -4.2
C=Cc1cccc(C(=O)CCc2ccccc2)c1 + hydrogen cyanide (C#N) → C=Cc1cccc(C(O)(C#N)CCc2ccccc2)c1: addition of hydrogen cyanide to the carbonyl group; -35.2; 11.8; -2.1
C=Cc1cccc(C(=O)CCl)c1 + methanol (CO) → C=Cc1cccc(C(O)(CCl)OC)c1: addition of methanol to the carbonyl group; -47.8; 7.5; -1.3
C=Cc1cccc(C(=O)CCl)c1 + methane (C) → C=Cc1cccc(C)c1 + O=CCCl: exchange of groups with methane; 40.8; 25.3; -4.4
C=Cc1cccc(C(=O)CCl)c1 + water (O) → CC(O)c1cccc(C(=O)CCl)c1: addition of water to the C=C bond; -42.0; 5.3; -0.9
C=Cc1cccc(C(=O)CCl)c1 + chlorine (ClCl) → C=Cc1cc(Cl)cc(C(=O)CCl)c1 + hydrogen chloride (Cl): chlorination of the aromatic ring; -120.2; -117.9; 20.6
C=Cc1cccc(C(=O)CCl)c1 + water (O) → C=Cc1cccc(C(O)(O)CCl)c1: hydration of the carbonyl group; -29.4; 19.9; -3.5
C=Cc1cccc(C(=O)CCl)c1 + methane (C) → C=Cc1cccc(C(C)=O)c1 + chloromethane (CCl): exchange of groups with methane; 0.2; -6.7; 1.2
C=Cc1cccc(C(=O)CCl)c1 + methylamine (CN) → C=Cc1cccc(C(CCl)=NC)c1 + water (O): imine formation with methylamine; -4.8; 0.0; 0.0
C=Cc1cccc(C(=O)CCl)c1 + hydrogen chloride (Cl) → O=C(CCl)c1cccc(CCCl)c1: addition of hydrogen chloride to the C=C bond; -53.5; -9.2; 1.6
C=Cc1cccc(C(=O)CF)c1 + methylamine (CN) → C=Cc1cccc(C(CF)=NC)c1 + water (O): imine formation with methylamine; -4.3; 0.8; -0.1
C=Cc1cccc(C(=O)CF)c1 + methane (C) → C=Cc1cccc(C=O)c1 + CCF: exchange of groups with methane; 10.9; 2.5; -0.4
C=Cc1cccc(C(=O)CF)c1 + 1,3-butadiene (C=CC=C) → O=C(CF)c1cccc(C2CC=CCC2)c1: Diels-Alder reaction with 1,3-butadiene; -158.1; -95.2; 16.7
C=Cc1cccc(C(=O)CF)c1 + hydrogen ([H][H]) → C=Cc1cccc(C(O)CF)c1: hydrogenation of the C=O bond; -74.3; -36.9; 6.5
C=Cc1cccc(C(=O)CF)c1 + bromine (BrBr) → O=C(CF)c1cccc(C(Br)CBr)c1: addition of bromine to the C=C bond; -110.7; -60.9; 10.7
C=Cc1cccc(C(=O)CF)c1 + hydroxylamine (NO) → C=Cc1cccc(C(CF)=NO)c1 + water (O): oxime formation; -44.1; -37.9; 6.6
C=Cc1cccc(C(=O)CF)c1 + hydrogen bromide (Br) → CC(Br)c1cccc(C(=O)CF)c1: addition of hydrogen bromide to the C=C bond; -68.7; -22.2; 3.9
C=Cc1cccc(C(=O)CF)c1 + hydrogen ([H][H]) → CCc1cccc(C(=O)CF)c1: hydrogenation of the C=C bond; -119.2; -83.2; 14.6
C=Cc1cccc(C(=O)CNC(C)=O)c1 + water (O) → C=Cc1cccc(C(O)(O)CNC(C)=O)c1: hydration of the carbonyl group; -22.8; 29.8; -5.2
C=Cc1cccc(C(=O)CNC(C)=O)c1 + hydrogen bromide (Br) → CC(=O)NCC(=O)c1cccc(C(C)Br)c1: addition of hydrogen bromide to the C=C bond; -68.0; -20.9; 3.7
C=Cc1cccc(C(=O)CNC(C)=O)c1 + hydrogen bromide (Br) → CC(=O)NCC(=O)c1cccc(CCBr)c1: addition of hydrogen bromide to the C=C bond; -62.3; -16.9; 3.0
C=Cc1cccc(C(=O)CNC(C)=O)c1 + water (O) → CC(=O)NCC(=O)c1cccc(C(C)O)c1: addition of water to the C=C bond; -41.1; 6.4; -1.1
C=Cc1cccc(C(=O)CNC(C)=O)c1 + methanol (CO) → C=Cc1cccc(C(O)(CNC(C)=O)OC)c1: addition of methanol to the carbonyl group; -41.0; 18.0; -3.2
C=Cc1cccc(C(=O)CNC(C)=O)c1 + water (O) → C=Cc1cccc(C(=O)CN)c1 + acetic acid (CC(=O)O): hydrolysis of the C(=O)-N bond; 28.7; 21.7; -3.8
C=Cc1cccc(C(=O)CNC(C)=O)c1 + hydrogen ([H][H]) → C=Cc1cccc(C(O)CNC(C)=O)c1: hydrogenation of the C=O bond; -59.4; -18.6; 3.3
C=Cc1cccc(C(=O)CNC(C)=O)c1 + nitric acid (O[N+](=O)[O-]) → C=Cc1cc(C(=O)CNC(C)=O)cc([N+](=O)[O-])c1 + water (O): nitration of the aromatic ring with nitric acid; -119.4; -108.6; 19.0
C=Cc1cccc(C(=O)COC(C)=O)c1 + methane (C) → C=Cc1cccc(C)c1 + CC(=O)OCC=O: exchange of groups with methane; 44.0; 28.7; -5.0
C=Cc1cccc(C(=O)COC(C)=O)c1 + 1,3-butadiene (C=CC=C) → CC(=O)OCC(=O)c1cccc(C2CC=CCC2)c1: Diels-Alder reaction with 1,3-butadiene; -158.5; -95.1; 16.7
C=Cc1cccc(C(=O)COC(C)=O)c1 + nitric acid (O[N+](=O)[O-]) → C=Cc1cccc(C(=O)COC(C)=O)c1[N+](=O)[O-] + water (O): nitration of the aromatic ring with nitric acid; -94.1; -86.8; 15.2
C=Cc1cccc(C(=O)COC(C)=O)c1 + chlorine (ClCl) → C=Cc1cccc(C(=O)C(Cl)OC(C)=O)c1 + hydrogen chloride (Cl): chlorination of a saturated carbon; -109.5; -106.5; 18.7
C=Cc1cccc(C(=O)COC(C)=O)c1 + chlorine (ClCl) → C=Cc1cc(C(=O)COC(C)=O)ccc1Cl + hydrogen chloride (Cl): chlorination of the aromatic ring; -119.6; -116.2; 20.4
C=Cc1cccc(C(=O)COC(C)=O)c1 + hydrogen bromide (Br) → CC(=O)OCC(=O)c1cccc(C(C)Br)c1: addition of hydrogen bromide to the C=C bond; -68.5; -21.5; 3.8
C=Cc1cccc(C(=O)COC(C)=O)c1 + methylamine (CN) → C=Cc1cccc(C(COC(C)=O)=NC)c1 + water (O): imine formation with methylamine; 1.0; 7.1; -1.2
C=Cc1cccc(C(=O)COC(C)=O)c1 + water (O) → C=Cc1cccc(C(=O)CO)c1 + acetic acid (CC(=O)O): hydrolysis of the C(=O)-O bond; 1.2; -6.1; 1.1
C=Cc1cccc(C(=O)CS)c1 + nitric acid (O[N+](=O)[O-]) → C=Cc1cc(C(=O)CS)ccc1[N+](=O)[O-] + water (O): nitration of the aromatic ring with nitric acid; -106.5; -99.6; 17.5
C=Cc1cccc(C(=O)CS)c1 + methane (C) → C=Cc1cccc(C=O)c1 + CCS: exchange of groups with methane; 29.0; 19.1; -3.4
C=Cc1cccc(C(=O)CS)c1 + hydrogen bromide (Br) → O=C(CS)c1cccc(CCBr)c1: addition of hydrogen bromide to the C=C bond; -62.6; -17.7; 3.1
C=Cc1cccc(C(=O)CS)c1 + water (O) → C=Cc1cccc(C(O)(O)CS)c1: hydration of the carbonyl group; -30.3; 20.4; -3.6
C=Cc1cccc(C(=O)CS)c1 + hydrogen chloride (Cl) → O=C(CS)c1cccc(CCCl)c1: addition of hydrogen chloride to the C=C bond; -53.7; -9.3; 1.6
C=Cc1cccc(C(=O)CS)c1 + chlorine (ClCl) → C=Cc1cc(C(=O)CS)ccc1Cl + hydrogen chloride (Cl): chlorination of the aromatic ring; -120.6; -117.2; 20.5
C=Cc1cccc(C(=O)CS)c1 + hydrogen cyanide (C#N) → C=Cc1cccc(C(O)(C#N)CS)c1: addition of hydrogen cyanide to the carbonyl group; -46.5; 2.7; -0.5
C=Cc1cccc(C(=O)CS)c1 + methylamine (CN) → C=Cc1cccc(C(CS)=NC)c1 + water (O): imine formation with methylamine; -1.7; 4.9; -0.9